# Geometry, computed (isolated molecules, Å, at the energy minimum)

23
C7H11NO4
C 2.0941 2.6337 -0.9772
O -2.7727 -0.7731 0.6596
H -1.4971 -2.8523 1.0269
H 1.4748 3.0392 -1.7724
C -1.8054 -0.3157 1.2084
C 1.0059 0.5729 -1.0405
N 0.0426 -1.5799 -1.6446
C -0.6623 -2.2686 0.6469
C 1.2113 -0.9247 -1.0965
H 1.4785 -1.2322 -0.0799
C -0.7738 -2.1526 -0.8583
C -1.7124 1.0280 1.8570
H 1.6639 2.9041 -0.0161
O 2.1850 1.2093 -1.0974
H 3.1112 2.9982 -1.0572
H -1.1683 1.6848 1.1804
H -2.7117 1.4173 2.0158
H -1.6425 -2.6192 -1.3117
O -0.6345 -0.9916 1.2977
H 0.2722 -2.7470 0.9325
O -0.0522 1.1312 -0.9234
H 2.0608 -1.1268 -1.7451
H -1.1676 0.9653 2.7951

Structure: COC(=O)C/N=C\COC(C)=O

51
C20H30O
C 0.7230 -0.4527 -1.0072
C 0.2350 -0.8280 0.4208
H -2.8419 2.1255 0.6623
H 0.9413 3.7852 1.9010
C 2.1748 -2.7020 1.7281
H 3.0856 -0.8994 2.4890
H -0.8008 -3.7056 -3.9996
H -1.6864 -0.3858 1.3430
H -0.9846 2.4608 -1.0258
C -0.1891 -0.9419 -2.1177
H 0.6141 3.0144 -0.5096
H -0.7503 -2.6806 -0.1822
H 3.1304 -1.0271 0.7319
C -0.0803 -2.2468 -2.6073
C 1.1964 -3.1721 0.6491
H -0.5258 4.7640 1.8577
C -0.8994 -2.6917 -3.6375
C 1.1806 1.0804 1.5560
H 0.6570 -2.9132 -2.1830
C -0.4562 3.0981 -0.3183
H 3.0817 -3.3077 1.6908
H 1.6525 1.5050 2.4419
H 1.7217 -2.8737 2.7102
C -0.3399 1.3339 1.5323
H 1.6904 1.4918 0.6814
C 1.2151 -0.4372 1.5502
C -0.8051 2.7431 1.1252
H -2.6761 3.8370 1.0575
C 2.5178 -1.2137 1.6095
O 2.0501 -0.9312 -1.2293
H -1.4572 0.4516 -0.1689
C -0.0754 -2.3160 0.5936
H 1.7015 -3.1468 -0.3158
H -2.4776 -2.1852 -5.0058
H -0.6704 1.2170 2.5701
H -1.1889 0.9378 -2.3853
H 0.9176 -4.2104 0.8411
C -2.3205 2.8355 1.3051
H -2.6567 0.1469 -4.1886
H -0.7494 4.1284 -0.5267
H -0.3309 3.5205 3.0972
H -2.5997 2.6237 2.3388
C -0.1384 3.7623 2.0504
H -0.6081 -2.4244 1.5441
H 2.2642 -0.7486 -2.1474
C -1.1179 -0.0897 -2.7137
H 0.7337 0.6407 -1.0585
H 0.6700 -0.7319 2.4608
C -1.8410 -1.8385 -4.2042
C -0.9423 0.1310 0.7358
C -1.9440 -0.5327 -3.7426

Structure: CC(C)(C)[C@@H]1C[C@@H]2CCCC[C@@]2([C@@H](O)c2ccccc2)C1

51
C20H30O
C 0.0633 -0.2885 -1.0344
H -2.2745 2.1740 -1.0744
C 1.3388 -1.0807 1.7042
H -1.7596 -2.0032 2.5409
H -0.5133 -0.3467 2.4019
H 1.7657 0.3233 -3.0802
H -3.9649 -1.0465 2.4753
C -1.2825 -1.9735 0.4269
H -2.7495 -3.0589 1.5736
H 1.1220 -0.1518 -0.8275
H 0.4739 0.7394 -4.2106
H -1.0844 2.7074 -3.7005
C -0.7285 -0.5512 0.2676
C -1.9633 0.3607 0.0829
C -2.8498 0.4170 1.3108
C 0.4580 1.9205 -2.3880
C 1.1845 1.1498 -3.4906
C -0.5460 0.9786 -1.6998
O 0.4921 1.1696 1.4489
H 0.3633 3.7150 -3.5990
C -0.3116 3.0785 -3.0244
C -3.3854 -1.0004 1.5520
H 2.6777 0.2166 0.6429
C 2.5808 -0.7148 1.1828
H -1.2126 0.6304 -2.4979
H -3.6849 1.1018 1.1503
C 3.6982 -1.5231 1.3697
C 1.2542 -2.2610 2.4461
H 1.0206 3.0319 -0.5997
C 0.1155 -0.2027 1.5203
H 2.2781 -3.9801 3.2122
C -1.4577 1.6052 -0.6282
H -2.2996 0.7899 2.1777
H 1.0780 1.3442 2.1895
C 2.3671 -3.0717 2.6330
H -1.7903 -2.2297 -0.5068
H -2.5596 -0.1642 -0.6788
H -4.0756 -1.2365 0.7369
C 1.4923 2.4968 -1.4222
H -0.4851 -2.7068 0.5594
H 4.6509 -1.2228 0.9565
H -0.9060 2.2549 0.0460
H 2.1413 3.1939 -1.9556
H -0.7923 3.6967 -2.2663
C -2.2865 -2.0705 1.5870
C 3.5942 -2.7074 2.0892
H 2.1229 1.7184 -0.9941
H -0.0119 -1.1484 -1.7021
H 4.4625 -3.3339 2.2357
H 1.8697 1.8067 -4.0292
H 0.3097 -2.5463 2.8901

Structure: CC(C)(C)[C@@H]1C[C@@H]2CCCC[C@@]2([C@H](O)c2ccccc2)C1

22
C6H9F3O4
C -0.6163 -0.3865 -1.9513
H -0.2591 -1.3349 -3.8110
C 0.0089 0.8397 1.0298
H 2.1222 -0.5431 1.7085
O -1.3585 1.1383 1.0378
H -1.5673 -1.2698 0.1891
O 1.6060 -1.0358 1.0683
C 0.2482 -0.6699 1.1895
O 0.0014 -1.2793 -1.1758
H -0.1649 -0.9648 2.1613
H -0.3233 -2.5348 0.3567
H 1.0397 -0.2786 -3.2808
H -0.4775 0.4280 -3.9055
O -1.5290 0.3208 -1.5837
F 0.0450 1.2831 3.3532
C 0.5935 1.6311 2.1900
H 0.5141 1.1971 0.1269
F 1.9223 1.4192 2.3053
F 0.4219 2.9364 2.0272
H -1.6835 0.9688 0.1418
C -0.0412 -0.3818 -3.3330
C -0.5027 -1.4830 0.1555

Structure: CC(=O)OC[C@@H](O)[C@@H](O)C(F)(F)F

22
C6H9F3O4
C 1.1744 -2.9638 0.2221
C 0.1210 -2.0449 -0.3033
H 1.7860 -2.4071 0.9304
H -1.0917 1.7851 -1.1465
H -1.9352 -0.5263 0.0651
O 0.6518 -1.0664 -1.0468
H 0.3349 0.4226 -2.3410
F -1.0479 2.9303 1.4906
C 0.1330 2.7163 0.9106
O -1.0652 -2.1467 -0.0850
C -0.2618 -0.1024 -1.5998
C 0.2923 1.2788 0.4386
F 0.2333 3.5594 -0.1302
F 1.0809 3.0477 1.7847
H 1.2791 1.2219 -0.0207
C -0.7993 0.8963 -0.5848
H -1.0865 -0.6164 -2.0918
O -1.9481 0.4419 0.0989
H -0.6544 0.2741 1.7431
H 0.7064 -3.8050 0.7198
H 1.8178 -3.3023 -0.5859
O 0.2792 0.4070 1.5319

Structure: CC(=O)OC[C@@H](O)[C@H](O)C(F)(F)F

52
C16H31N3OS
H -0.3098 2.3120 -0.9430
H 0.1870 2.9306 -2.5020
N 2.1142 -2.2804 1.4474
C -1.9568 2.8687 -2.2337
H 1.6968 -0.3054 5.1602
H 1.1563 -1.6514 -2.0108
C -3.0391 1.9391 -1.6884
C 1.1374 0.5647 1.8429
N -0.3080 -1.1740 -0.0411
H 2.1872 -1.7254 3.4329
H 0.0469 -0.6374 3.2959
N 0.9639 -1.1217 -2.8487
C 2.5289 0.0783 2.2851
H -2.9941 1.9225 -0.5965
C 0.7134 -2.6287 1.6009
H 1.3597 0.4239 -1.4942
H -0.9501 0.3340 2.2519
H -1.2943 -1.9239 1.6752
H 0.4891 -3.4443 0.9069
C 0.9542 0.3086 -2.4998
S 3.1874 0.9696 3.7289
H -0.7341 0.9502 -3.6172
O -1.4187 -1.3590 -2.5316
C 1.8663 0.7450 4.9319
C -0.5570 2.3015 -2.0080
C -0.3112 -1.5187 1.3806
H 1.0025 1.5831 2.2093
H 3.2447 0.3679 1.5110
H -0.4589 -1.0598 -4.3438
H 1.1267 0.6249 0.7536
H -0.4930 -2.0239 -0.5631
H 2.2795 -1.8795 0.5333
H -2.3411 -0.5912 -0.0344
H 0.9411 1.2065 4.5929
H -0.2556 -2.6337 -3.5613
C -0.0568 -0.2933 2.2649
H 0.5843 -3.0337 2.6070
H -2.1113 2.9961 -3.3090
C -1.4968 -0.0541 -1.9324
H -2.0440 3.8580 -1.7826
C 2.6651 -1.4341 2.4956
C -0.2855 -1.5610 -3.3899
H -3.6404 -0.1464 -1.8315
H 1.5997 0.8660 -3.1832
H 2.1954 1.2481 5.8382
H -4.0261 2.3228 -1.9496
H 3.7278 -1.6504 2.6132
C -2.8787 0.5216 -2.2366
H -1.1725 0.7168 0.0643
C -0.4541 0.8844 -2.5594
C -1.3649 -0.2445 -0.4096
H -3.0026 0.5309 -3.3225

Structure: CS[C@@H]1CC[C@@H](NC[C@@]23CCCC[C@H]2CNCO3)CNC1